Geometry, calculated (isolated molecules, Å, at the energy minimum):

**CC(C)(C)CNC(=O)CC#N, C8H14N2O**

Rotational constants (GHz): 1.810, 0.645, 0.542

25
CC(C)(C)CNC(=O)CC#N
C -2.1341 -1.4332 1.0984
C -1.0200 -0.4378 0.7878
C 0.1691 -0.6901 1.7095
C -1.5364 0.9853 0.9825
C -0.6117 -0.6550 -0.6739
N 0.4392 0.2339 -1.1328
C 1.7187 -0.1716 -1.2513
O 2.1181 -1.2933 -1.0048
C 2.7254 0.8758 -1.7379
C 2.1624 2.1968 -1.9926
N 1.6438 3.2150 -2.1706
H -1.7899 -2.4596 0.9650
H -2.4672 -1.3206 2.1302
H -2.9955 -1.2749 0.4474
H 0.5653 -1.6960 1.5718
H 0.9761 0.0166 1.5147
H -0.1324 -0.5747 2.7512
H -0.7574 1.7232 0.7844
H -1.8700 1.1304 2.0102
H -2.3818 1.1911 0.3232
H -0.2429 -1.6709 -0.8080
H -1.4818 -0.5153 -1.3180
H 0.2121 1.1876 -1.3570
H 3.5068 0.9485 -0.9836
H 3.1842 0.4888 -2.6458

**CC(C)(C)CNC(=O)CC(F)(F)F, C8H14F3NO**

Rotational constants (GHz): 1.414, 0.440, 0.398

27
CC(C)(C)CNC(=O)CC(F)(F)F
C 1.1235 -1.0630 1.5235
C 1.4265 0.1830 0.6952
C 2.9104 0.5212 0.8049
C 0.5887 1.3542 1.1992
C 1.1309 -0.0854 -0.7856
N -0.2497 -0.4329 -1.0627
C -1.1389 0.4699 -1.5339
O -0.8527 1.6157 -1.8280
C -2.5656 -0.0322 -1.7350
C -3.1628 -0.7799 -0.5740
F -4.4573 -1.0291 -0.7823
F -2.5667 -1.9735 -0.3733
F -3.0622 -0.0999 0.5706
H 0.0619 -1.3134 1.4920
H 1.6925 -1.9229 1.1642
H 1.3896 -0.8984 2.5678
H 3.5295 -0.3076 0.4572
H 3.1779 0.7284 1.8411
H 3.1549 1.4022 0.2101
H -0.4767 1.1336 1.1331
H 0.7806 2.2541 0.6152
H 0.8243 1.5603 2.2440
H 1.3557 0.8024 -1.3742
H 1.7656 -0.9011 -1.1373
H -0.5808 -1.3453 -0.8076
H -3.1821 0.8429 -1.9173
H -2.6169 -0.6832 -2.6068

**CC(C)(C)CNC(=O)CC(N)=O, C8H16N2O2**

Rotational constants (GHz): 1.776, 0.449, 0.439

28
CC(C)(C)CNC(=O)CC(N)=O
C 1.0173 -1.4714 -0.0884
C 1.1614 -0.6613 1.1964
C 2.5848 -0.7904 1.7308
C 0.1735 -1.1695 2.2431
C 0.9157 0.8268 0.9177
N -0.4023 1.1238 0.3912
C -0.6292 1.3422 -0.9218
O 0.2617 1.3282 -1.7629
C -2.0719 1.6090 -1.2952
C -2.6397 0.6225 -2.3120
N -1.8206 0.3329 -3.3456
O -3.7691 0.1868 -2.1931
H 1.2285 -2.5235 0.1066
H 0.0055 -1.4020 -0.4885
H 1.7056 -1.1147 -0.8544
H 3.3099 -0.4363 0.9970
H 2.8143 -1.8321 1.9560
H 2.7159 -0.2113 2.6467
H 0.2512 -0.5965 3.1692
H -0.8545 -1.1085 1.8825
H 0.3738 -2.2149 2.4783
H 1.0537 1.3950 1.8397
H 1.6327 1.1868 0.1816
H -1.1904 1.1240 1.0121
H -2.7384 1.5945 -0.4373
H -2.1069 2.6021 -1.7453
H -0.8530 0.6122 -3.2965
H -2.1295 -0.3543 -4.0080

**CC(C)(C)CNC(=O)C[C@@H]1CO1, C9H17NO2**

Rotational constants (GHz): 1.486, 0.571, 0.474

29
CC(C)(C)CNC(=O)C[C@@H]1CO1
C -0.1372 -0.7257 -1.9287
C -0.4655 -1.6337 -0.7475
C -1.8390 -1.2743 -0.1854
C -0.4634 -3.0902 -1.2019
C 0.6039 -1.4919 0.3435
N 0.7257 -0.1526 0.8781
C 1.7186 0.6926 0.5077
O 2.6465 0.3781 -0.2180
C 1.5763 2.0954 1.0815
C 0.2849 2.7371 0.6610
C -0.4765 3.5955 1.5642
O -0.8947 2.2465 1.3200
H 0.8444 -0.9581 -2.3414
H -0.8835 -0.8465 -2.7151
H -0.1342 0.3226 -1.6280
H -1.8835 -0.2294 0.1264
H -2.0864 -1.9017 0.6733
H -2.6095 -1.4239 -0.9425
H -0.6924 -3.7608 -0.3721
H 0.5097 -3.3706 -1.6076
H -1.2116 -3.2491 -1.9788
H 0.3726 -2.1774 1.1622
H 1.5804 -1.7574 -0.0586
H -0.0401 0.2416 1.3993
H 2.4225 2.6778 0.7235
H 1.6125 2.0512 2.1712
H 0.1490 2.8765 -0.4061
H -1.1363 4.3509 1.1597
H -0.0931 3.7776 2.5600

**CC(C)(C)CNC(=O)CO, C7H15NO2**

Rotational constants (GHz): 2.926, 0.630, 0.605

25
CC(C)(C)CNC(=O)CO
C 2.4728 0.8196 0.9758
C 1.0333 0.7890 0.4702
C 0.2233 1.8775 1.1688
C 1.0112 1.0122 -1.0385
C 0.4632 -0.5928 0.8105
N -0.9114 -0.7942 0.3937
C -1.2485 -1.4908 -0.7104
O -0.4402 -2.0056 -1.4681
C -2.7390 -1.6235 -0.9864
O -2.9419 -2.3299 -2.1744
H 2.9309 1.7860 0.7649
H 2.5149 0.6552 2.0539
H 3.0725 0.0488 0.4901
H 0.6527 2.8591 0.9672
H 0.2163 1.7302 2.2506
H -0.8086 1.8935 0.8147
H 1.4441 1.9837 -1.2803
H 1.5795 0.2402 -1.5567
H -0.0076 0.9922 -1.4258
H 1.0544 -1.3645 0.3199
H 0.5216 -0.7509 1.8895
H -1.6527 -0.4029 0.9466
H -3.2085 -2.1412 -0.1444
H -3.1803 -0.6247 -1.0553
H -2.0521 -2.5660 -2.4761

**CC(C)CC(=O)NCBr, C6H12BrNO**

Rotational constants (GHz): 2.197, 0.489, 0.436

21
CC(C)CC(=O)NCBr
C -1.7043 0.2838 0.2951
C -0.9911 0.0854 -1.0366
C -1.5566 1.0107 -2.1044
C 0.5149 0.3165 -0.8881
C 1.1274 -0.6964 0.0471
O 1.0950 -1.8901 -0.1678
N 1.7407 -0.1813 1.1684
C 2.1835 -1.0390 2.1963
Br 0.7716 -1.4362 3.5240
H -1.5687 1.3075 0.6527
H -2.7744 0.1095 0.1890
H -1.3300 -0.3961 1.0612
H -1.1244 -0.9506 -1.3540
H -1.4082 2.0559 -1.8254
H -2.6266 0.8493 -2.2306
H -1.0730 0.8470 -3.0673
H 1.0039 0.1962 -1.8558
H 0.7014 1.3371 -0.5435
H 1.5819 0.7857 1.3896
H 2.4530 -1.9993 1.7775
H 2.9843 -0.5955 2.7727